Bond strengths (computed, gas phase, 298.15 K, some bonds left out, ±0.5 kcal/mol)

CC(=O)OOC(=O)CBr:

{"bond": "C-H", "radicals_formed": "[CH2]C(=O)OOC(=O)CBr + hydrogen atom, [H]", "bond_dissociation_enthalpy_kcal_per_mol": 99.2}
{"bond": "C-H", "radicals_formed": "CC(=O)OOC(=O)[CH]Br + hydrogen atom, [H]", "bond_dissociation_enthalpy_kcal_per_mol": 93.2}
{"bond": "C-O", "radicals_formed": "acetyl radical, C[C]=O + [O]OC(=O)CBr", "bond_dissociation_enthalpy_kcal_per_mol": 86.3}
{"bond": "C-O", "radicals_formed": "CC(=O)O[O] + O=[C]CBr", "bond_dissociation_enthalpy_kcal_per_mol": 81.9}
{"bond": "C-Br", "radicals_formed": "[CH2]C(=O)OOC(C)=O + bromine atom, [Br]", "bond_dissociation_enthalpy_kcal_per_mol": 62.1}
{"bond": "O-O", "radicals_formed": "CC([O])=O + [O]C(=O)CBr", "bond_dissociation_enthalpy_kcal_per_mol": 34.3}

CSC=NOC(=O)CCC(C)=O:

{"bond": "C-H", "radicals_formed": "CS[C]=NOC(=O)CCC(C)=O + hydrogen atom, [H]", "bond_dissociation_enthalpy_kcal_per_mol": 103.0}
{"bond": "C-H", "radicals_formed": "[CH2]C(=O)CCC(=O)ON=CSC + hydrogen atom, [H]", "bond_dissociation_enthalpy_kcal_per_mol": 96.7}
{"bond": "C-H", "radicals_formed": "[CH2]SC=NOC(=O)CCC(C)=O + hydrogen atom, [H]", "bond_dissociation_enthalpy_kcal_per_mol": 96.1}
{"bond": "C-H", "radicals_formed": "CSC=NOC(=O)[CH]CC(C)=O + hydrogen atom, [H]", "bond_dissociation_enthalpy_kcal_per_mol": 95.6}
{"bond": "C-H", "radicals_formed": "CSC=NOC(=O)C[CH]C(C)=O + hydrogen atom, [H]", "bond_dissociation_enthalpy_kcal_per_mol": 93.7}
{"bond": "C-C", "radicals_formed": "CSC=NO[C]=O + [CH2]CC(C)=O", "bond_dissociation_enthalpy_kcal_per_mol": 92.5}
{"bond": "C-C", "radicals_formed": "CSC=NOC(=O)CC[C]=O + methyl radical, [CH3]", "bond_dissociation_enthalpy_kcal_per_mol": 86.0}
{"bond": "C-C", "radicals_formed": "[CH2]CC(=O)ON=CSC + acetyl radical, C[C]=O", "bond_dissociation_enthalpy_kcal_per_mol": 85.2}
{"bond": "C-S", "radicals_formed": "C[S] + [CH]=NOC(=O)CCC(C)=O", "bond_dissociation_enthalpy_kcal_per_mol": 82.5}
{"bond": "C-C", "radicals_formed": "[CH2]C(=O)ON=CSC + [CH2]C(C)=O", "bond_dissociation_enthalpy_kcal_per_mol": 82.2}
{"bond": "C-O", "radicals_formed": "CSC=N[O] + CC(=O)CC[C]=O", "bond_dissociation_enthalpy_kcal_per_mol": 76.0}
{"bond": "C-S", "radicals_formed": "methyl radical, [CH3] + CC(=O)CCC(=O)ON=C[S]", "bond_dissociation_enthalpy_kcal_per_mol": 74.1}
{"bond": "N-O", "radicals_formed": "CSC=[N] + CC(=O)CCC([O])=O", "bond_dissociation_enthalpy_kcal_per_mol": 50.7}

CC(=O)OCC=Cc1cccc(N(C)C)c1:

{"bond": "C-C", "radicals_formed": "[CH]=CCOC(C)=O + CN(C)c1c[c]ccc1", "bond_dissociation_enthalpy_kcal_per_mol": 116.9}
{"bond": "C-H", "radicals_formed": "CC(=O)OCC=Cc1[c]ccc(N(C)C)c1 + hydrogen atom, [H]", "bond_dissociation_enthalpy_kcal_per_mol": 113.6}
{"bond": "C-H", "radicals_formed": "CC(=O)OCC=Cc1c[c]cc(N(C)C)c1 + hydrogen atom, [H]", "bond_dissociation_enthalpy_kcal_per_mol": 112.3}
{"bond": "C-H", "radicals_formed": "CC(=O)OCC=Cc1cc[c]c(N(C)C)c1 + hydrogen atom, [H]", "bond_dissociation_enthalpy_kcal_per_mol": 111.4}
{"bond": "C-H", "radicals_formed": "CC(=O)OCC=Cc1[c]c(N(C)C)ccc1 + hydrogen atom, [H]", "bond_dissociation_enthalpy_kcal_per_mol": 110.9}
{"bond": "C-H", "radicals_formed": "CC(=O)OC[C]=Cc1cccc(N(C)C)c1 + hydrogen atom, [H]", "bond_dissociation_enthalpy_kcal_per_mol": 109.9}
{"bond": "C-H", "radicals_formed": "CC(=O)OCC=[C]c1cccc(N(C)C)c1 + hydrogen atom, [H]", "bond_dissociation_enthalpy_kcal_per_mol": 104.6}
{"bond": "C-C", "radicals_formed": "[CH2]OC(C)=O + [CH]=Cc1cccc(N(C)C)c1", "bond_dissociation_enthalpy_kcal_per_mol": 100.3}
{"bond": "C-O", "radicals_formed": "acetyl radical, C[C]=O + CN(C)c1cccc(C=CC[O])c1", "bond_dissociation_enthalpy_kcal_per_mol": 100.2}
{"bond": "C-H", "radicals_formed": "[CH2]C(=O)OCC=Cc1cccc(N(C)C)c1 + hydrogen atom, [H]", "bond_dissociation_enthalpy_kcal_per_mol": 98.5}
{"bond": "C-N", "radicals_formed": "CC(=O)OCC=Cc1c[c]ccc1 + C[N]C", "bond_dissociation_enthalpy_kcal_per_mol": 94.6}
{"bond": "C-C", "radicals_formed": "methyl radical, [CH3] + CN(C)c1cccc(C=CCO[C]=O)c1", "bond_dissociation_enthalpy_kcal_per_mol": 93.8}
{"bond": "C-H", "radicals_formed": "[CH2]N(C)c1cccc(C=CCOC(C)=O)c1 + hydrogen atom, [H]", "bond_dissociation_enthalpy_kcal_per_mol": 90.3}
{"bond": "C-H", "radicals_formed": "CC(=O)O[CH]C=Cc1cccc(N(C)C)c1 + hydrogen atom, [H]", "bond_dissociation_enthalpy_kcal_per_mol": 79.4}
{"bond": "C-N", "radicals_formed": "C[N]c1cccc(C=CCOC(C)=O)c1 + methyl radical, [CH3]", "bond_dissociation_enthalpy_kcal_per_mol": 69.9}
{"bond": "C-O", "radicals_formed": "CC([O])=O + [CH2]C=Cc1cccc(N(C)C)c1", "bond_dissociation_enthalpy_kcal_per_mol": 69.8}